Isomers, computed (isolated molecules, 298.15 K):

**C7H10F2O (±1.9 kJ/mol)**

isomer                         ΔH relative to the lowest isomer listed (kJ/mol)
C[C@@H]1CC[C@@H](C(F)F)C1=O    0
C=C[C@@H]1CC[C@@H](C(F)F)O1    101
FC(F)[C@@H]1C[C@H]2OCC[C@H]21  111

**C14H12N2O2 (±1.2 kJ/mol)**

isomer                                ΔH relative to the lowest isomer listed (kJ/mol)
O=[N+]([O-])c1ccc(C/C=C\c2ccncc2)cc1  8
O=[N+]([O-])c1ccc(C/C=C/c2ccncc2)cc1  0

**C6H9NO2 (±0.8 kJ/mol)**

isomer                    ΔH relative to the lowest isomer listed (kJ/mol)
CO[C@@H]1C[C@H](C#N)CO1   1
CO[C@@H]1C[C@@H](C#N)CO1  0

**C7H12O3 (±0.8 kJ/mol)**

isomer              ΔH relative to the lowest isomer listed (kJ/mol)
COCC/C(O)=C/C(C)=O  0
COCC/C(O)=C\C(C)=O  28

**C19H28N4O (±1.4 kJ/mol)**

isomer                                                ΔH relative to the lowest isomer listed (kJ/mol)
CO[C@@H]1CCc2nnc(/C=C/N3CCCC[C@H]4CCCC[C@H]43)nc21    15
CO[C@@H]1CCc2nnc(/C=C/N3CCCC[C@H]4CCCC[C@@H]43)nc21   8
CO[C@@H]1CCc2nnc(/C=C/N3CCCC[C@@H]4CCCC[C@H]43)nc21   0
CO[C@@H]1CCc2nnc(/C=C/N3CCCC[C@@H]4CCCC[C@@H]43)nc21  21

**C14H22F2N4O2 (±1.3 kJ/mol)**

isomer                                                                      ΔH relative to the lowest isomer listed (kJ/mol)
C[C@@H]1C[C@@H]2CN[C@@H](F)N(C)[C@@]2(F)[C@@H](/C=N/O)[C@@H](C#N)C[C@@H]1O  13
C[C@@H]1C[C@@H]2CN[C@@H](F)N(C)[C@]2(F)[C@@H](/C=N\O)[C@H](C#N)C[C@@H]1O    0
C[C@@H]1C[C@@H]2CN[C@@H](F)N(C)[C@]2(F)[C@H](/C=N\O)[C@H](C#N)C[C@@H]1O     33
C[C@@H]1C[C@@H]2CN[C@H](F)N(C)[C@@]2(F)[C@@H](/C=N\O)[C@H](C#N)C[C@H]1O     5

**C8H13NO (±0.8 kJ/mol)**

isomer            ΔH relative to the lowest isomer listed (kJ/mol)
CC#C/C=C/OCN(C)C  0
CC#C/C=C\OCN(C)C  3

**C7H9N5O5 (±1.1 kJ/mol)**

isomer                         ΔH relative to the lowest isomer listed (kJ/mol)
COCc1noc(O)c1N(C#N)O/C(N)=N/O  0
COCc1noc(O)c1N(C#N)O/C(N)=N\O  34